## Geometry and vibrations, calculated (isolated molecules, Å, at the energy minimum)

### CCN1C[C@@H](Br)CC1=O, C6H10BrNO

19
CCN1C[C@@H](Br)CC1=O C6H10BrNO
C -2.386 0.700 -0.238
C -1.388 -0.075 -1.084
N -0.110 -0.240 -0.424
C 0.837 0.846 -0.257
C 2.064 0.100 0.260
Br 3.258 1.263 1.249
C 1.483 -1.039 1.078
C 0.154 -1.309 0.384
O -0.557 -2.281 0.526
H -2.018 1.698 -0.004
H -2.576 0.171 0.694
H -3.330 0.806 -0.771
H -1.762 -1.076 -1.288
H -1.213 0.426 -2.037
H 1.025 1.354 -1.202
H 0.494 1.583 0.475
H 2.654 -0.276 -0.570
H 1.270 -0.722 2.100
H 2.103 -1.929 1.112

Harmonic vibrations (cm^-1): 48, 66, 126, 175, 179, 230, 261, 328, 384, 463, 505, 598, 653, 732, 792, 813, 923, 948, 962, 1042, 1057, 1103, 1120, 1153, 1182, 1212, 1260, 1271, 1274, 1322, 1349, 1367, 1396, 1418, 1464, 1475, 1490, 1503, 1510, 1537, 1776, 3023, 3044, 3053, 3068, 3092, 3111, 3126, 3127, 3134, 3151
Zero-point energy: 4.302 eV
Entropy at 298.15 K (vibrations below 60 cm^-1 counted as 60): 412.2 J/(mol K)
Rotational constants (GHz): 2.457, 0.540, 0.470

### Cc1nnc(CCCC[C@@H]2CCCC[C@@H]3CNCN[C@H]3C2)c(Br)n1, C18H30BrN5

54
Cc1nnc(CCCC[C@@H]2CCCC[C@@H]3CNCN[C@H]3C2)c(Br)n1 C18H30BrN5
C -2.030 2.901 -7.723
C -1.468 2.444 -6.420
N -1.023 3.364 -5.577
N -0.519 2.968 -4.403
C -0.468 1.681 -4.095
C 0.101 1.275 -2.770
C 0.506 2.440 -1.880
C 1.144 1.973 -0.576
C 0.207 1.137 0.291
C 0.670 0.929 1.737
C 2.041 0.259 1.782
C 2.685 0.088 3.156
C 2.015 -0.869 4.151
C 1.483 -2.177 3.547
C -0.022 -2.250 3.278
C -0.373 -3.698 2.915
N -1.776 -3.930 2.595
C -2.213 -2.988 1.593
N -1.991 -1.613 2.025
C -0.565 -1.312 2.192
C -0.422 0.183 2.514
C -0.959 0.754 -5.039
Br -0.914 -1.097 -4.656
N -1.454 1.113 -6.186
H -1.461 2.467 -8.543
H -3.059 2.559 -7.821
H -1.994 3.984 -7.784
H -0.637 0.644 -2.269
H 0.962 0.623 -2.952
H 1.198 3.084 -2.424
H -0.372 3.053 -1.667
H 1.463 2.852 -0.008
H 2.051 1.408 -0.807
H -0.771 1.629 0.314
H 0.049 0.158 -0.173
H 0.771 1.922 2.193
H 1.983 -0.710 1.279
H 2.731 0.857 1.184
H 3.701 -0.274 2.984
H 2.791 1.070 3.626
H 1.211 -0.369 4.690
H 2.763 -1.112 4.908
H 1.707 -2.993 4.239
H 2.029 -2.416 2.629
H -0.553 -1.992 4.203
H -0.085 -4.364 3.729
H 0.216 -3.991 2.039
H -2.332 -3.779 3.429
H -1.660 -3.222 0.671
H -3.276 -3.124 1.401
H -2.390 -0.970 1.352
H -0.020 -1.543 1.260
H -0.292 0.313 3.587
H -1.376 0.665 2.280

Harmonic vibrations (cm^-1): 9, 14, 20, 46, 58, 82, 92, 100, 106, 113, 129, 149, 166, 190, 204, 218, 244, 254, 274, 283, 289, 335, 340, 347, 361, 376, 389, 405, 430, 436, 472, 480, 505, 518, 558, 569, 591, 595, 620, 697, 730, 741, 764, 778, 799, 809, 815, 834, 851, 876, 886, 896, 922, 925, 946, 952, 971, 995, 1012, 1017, 1028, 1047, 1063, 1068, 1078, 1080, 1085, 1095, 1104, 1108, 1121, 1133, 1140, 1144, 1156, 1162, 1172, 1192, 1211, 1218, 1228, 1242, 1261, 1275, 1286, 1292, 1300, 1304, 1309, 1319, 1330, 1334, 1338, 1353, 1356, 1359, 1372, 1373, 1383, 1388, 1389, 1392, 1401, 1406, 1412, 1417, 1420, 1423, 1452, 1467, 1471, 1481, 1483, 1487, 1488, 1489, 1490, 1498, 1498, 1502, 1504, 1508, 1511, 1529, 1532, 1583, 2907, 2950, 2994, 2999, 3000, 3010, 3016, 3018, 3022, 3022, 3029, 3031, 3039, 3042, 3047, 3054, 3058, 3059, 3065, 3070, 3076, 3079, 3084, 3096, 3100, 3110, 3128, 3171, 3502, 3505
Zero-point energy: 12.951 eV
Entropy at 298.15 K (vibrations below 60 cm^-1 counted as 60): 680.6 J/(mol K)
Rotational constants (GHz): 0.326, 0.076, 0.067